Computed isomers (isolated molecules, 298.15 K)

**C17H30N3O2PS (±1.4 kJ/mol)**

isomer	enthalpy above the lowest of these (kJ/mol)
C[C@@H]([C@@H]1CCCCS1)[C@]1(P(C)C)CCCO[C@H]1OCc1cnn[nH]1	0
C[C@@H]([C@H]1CCCCS1)[C@@]1(P(C)C)CCCO[C@@H]1OCc1cnn[nH]1	16
C[C@@H]([C@@H]1CCCCS1)[C@@]1(P(C)C)CCCO[C@H]1OCc1cnn[nH]1	26

**C5H9NO5 (±0.9 kJ/mol)**

isomer	enthalpy above the lowest of these (kJ/mol)
O=[N+]([O-])[C@@H](O)[C@H](O)C[C@H]1CO1	0
O=[N+]([O-])[C@@H](O)[C@H](O)C[C@@H]1CO1	0
O=[N+]([O-])[C@@H](O)[C@@H](O)C[C@@H]1CO1	3
O=[N+]([O-])[C@@H](O)[C@@H](O)C[C@H]1CO1	4

**C9H10O2 (±2 kJ/mol)**

isomer	enthalpy above the lowest of these (kJ/mol)
OC/C=C/c1cccc(O)c1	0
C#C[C@@H](O)/C=C/C(=O)CC=C	258